# Heats of reaction (computed, gas phase, 298.15 K, ±0.04 eV)

{"reaction": "CC(=O)NCNS(=O)(=O)c1cccc(CO)c1 + C -> CC + O=CNCNS(=O)(=O)c1cccc(CO)c1", "type": "exchange of groups with methane", "reaction_enthalpy_ev": 0.400, "delta_g_ev": 0.347, "log10_k": -5.9}
{"reaction": "OCCC1CCCC1Oc1cnn[nH]1 + ClCl -> OCCC1CCCC1(Cl)Oc1cnn[nH]1 + Cl", "type": "chlorination of a saturated carbon", "reaction_enthalpy_ev": -1.319, "delta_g_ev": -1.316, "log10_k": 22.3}
{"reaction": "Cc1cc(S(=O)(=O)C2CCCCC2)ccc1C(N)=O + O[N+](=O)[O-] -> Cc1c(C(N)=O)ccc(S(=O)(=O)C2CCCCC2)c1[N+](=O)[O-] + O", "type": "nitration of the aromatic ring with nitric acid", "reaction_enthalpy_ev": -0.931, "delta_g_ev": -0.870, "log10_k": 14.7}
{"reaction": "COC(=O)COC=CN(C)C + Br -> COC(=O)COC(Br)CN(C)C", "type": "addition of hydrogen bromide to the C=C bond", "reaction_enthalpy_ev": -0.684, "delta_g_ev": -0.237, "log10_k": 4.0}